**Computed heats of reaction (gas phase, 298.15 K, ±3 kJ/mol)**

reaction: type; heat of reaction (kJ/mol); ΔG (kJ/mol)
- CC(=O)NC1CCC1=O + CO (methanol) -> COC1(O)CCC1NC(C)=O: addition of methanol to the carbonyl group; -56.2; 1.0
- CC(=O)NC1CCC1=O + O (water) -> CC(=O)O (acetic acid) + NC1CCC1=O: hydrolysis of the C(=O)-N bond; 21.0; 14.7
- CC(=O)NC1CCC1=O + NO (hydroxylamine) -> CC(=O)NC1CCC1=NO + O (water): oxime formation; -34.8; -31.0
- CC(=O)NC1CCC1=O + CN (methylamine) -> CN=C1CCC1NC(C)=O + O (water): imine formation with methylamine; -8.9; -5.2
- CC(C)C1CCC1=O + ClCl (chlorine) -> CC(C)(Cl)C1CCC1=O + Cl (hydrogen chloride): chlorination of a saturated carbon; -138.2; -134.4
- CC(C)C1CCC1=O + [H][H] (hydrogen) -> CC(C)C1CCC1O: hydrogenation of the C=O bond; -57.2; -19.5
- CC(C)C1CCC1=O + C#N (hydrogen cyanide) -> CC(C)C1CCC1(O)C#N: addition of hydrogen cyanide to the carbonyl group; -48.9; -0.8
- CC(C)C1CCC1=O + CN (methylamine) -> CN=C1CCC1C(C)C + O (water): imine formation with methylamine; -1.7; 3.5
- CC1CCC1=O + [H][H] (hydrogen) -> CC1CCC1O: hydrogenation of the C=O bond; -56.6; -18.3
- CC1CCC1=O + O (water) -> CC1CCC1(O)O: hydration of the carbonyl group; -20.9; 29.4
- CC1CCC1=O + ClCl (chlorine) -> O=C1CCC1CCl + Cl (hydrogen chloride): chlorination of a saturated carbon; -116.4; -115.3
- CC1CCC1=O + CN (methylamine) -> CN=C1CCC1C + O (water): imine formation with methylamine; -3.1; 1.8